## Calculated acidities (isolated molecules, 298.15 K, from a machine-learned potential, ±2 kJ/mol)

### COC(=O)c1cccc(C(=O)OCCO)c1

ion formed: atom | deprotonation enthalpy (kJ/mol)
- COC(=O)c1cccc(C(=O)OCC[O-])c1: O | 1539

### NCc1cc2ccc(Cl)cc2o1

- [NH-]Cc1cc2ccc(Cl)cc2o1: N | 1606

### CC(=O)OC1CC(=O)N(Cl)C1

- CC(=O)OC1[CH-]C(=O)N(Cl)C1: C | 1469
- [CH2-]C(=O)OC1CC(=O)N(Cl)C1: C | 1503

### CC(C)C(=Cc1ncn[nH]1)c1cccs1

- CC(C)C(=Cc1ncn[n-]1)c1cccs1: N | 1417

### CC(=O)Nc1cccc2cc(Br)[nH]c12

- CC(=O)Nc1cccc2cc(Br)[n-]c12: N | 1390
- CC(=O)[N-]c1cccc2cc(Br)[nH]c12: N | 1417
- [CH2-]C(=O)Nc1cccc2cc(Br)[nH]c12: C | 1486

### CC(C)(C)CC(=O)NO

- CC(C)(C)CC(=O)[N-]O: N | 1430
- CC(C)(C)CC(=O)N[O-]: O | 1476
- CC(C)(C)[CH-]C(=O)NO: C | 1517